Geometry and vibrations, calculated (gas phase, Å, at the energy minimum)

C1C[C@H]2OCSC[C@@H]2O1, C6H10O2S:

Frequencies (harmonic, cm-1): 79, 142, 206, 298, 320, 348, 390, 474, 527, 607, 684, 721, 760, 828, 855, 917, 952, 984, 1009, 1037, 1050, 1107, 1133, 1156, 1176, 1186, 1233, 1242, 1264, 1284, 1298, 1315, 1340, 1365, 1382, 1414, 1428, 1479, 1484, 1507, 1535, 2975, 2998, 3016, 3050, 3060, 3078, 3109, 3128, 3139, 3141
Zero-point energy: 100.4 kcal/mol
Entropy at 298.15 K (vibrations below 60 cm^-1 counted as 60): 367.5 J/(mol K)
Rotational constants (GHz): 2.829, 1.136, 0.860

19
C6H10O2S
H -1.8320 0.4531 1.9293
H 0.1360 2.1582 0.8877
H -1.3422 -1.2301 -1.9501
C -0.4018 -1.0694 -1.4298
H 0.0612 0.3923 -3.0113
C 0.5577 -0.1448 -2.2067
H -1.3711 -0.9441 2.9387
C -0.5563 -0.3168 -0.1254
H 0.0549 -2.0367 -1.2247
H 1.4007 -0.6981 -2.6219
C 0.8192 0.3143 0.0157
S 0.4566 0.5199 2.6554
O 1.0461 0.8404 -1.2764
C -1.0662 -0.3060 2.1145
C 0.8530 1.3637 1.0960
H 1.8422 1.7996 1.2182
H 1.5453 -0.4733 0.2549
O -0.9176 -1.1199 0.9741
H -1.2855 0.4977 -0.2380

C1C[C@H]2S[C@@H]2CCS1, C6H10S2:

Frequencies (harmonic, cm-1): 136, 197, 251, 260, 283, 309, 404, 414, 501, 634, 687, 699, 708, 824, 840, 892, 968, 977, 995, 1014, 1064, 1097, 1106, 1164, 1198, 1213, 1225, 1244, 1294, 1313, 1327, 1345, 1365, 1448, 1459, 1467, 1493, 1496, 3040, 3047, 3052, 3059, 3097, 3102, 3106, 3118, 3123, 3170
Zero-point energy: 94.7 kcal/mol
Entropy at 298.15 K (vibrations below 60 cm^-1 counted as 60): 362.8 J/(mol K)
Rotational constants (GHz): 2.541, 1.157, 0.871

18
C6H10S2
C 1.3917 -0.8199 0.9459
H -0.2701 1.0134 -2.1138
C -0.2589 -0.7921 -0.9754
H 1.5868 0.3027 -0.9015
H 1.2190 -1.8602 1.2243
C -1.3374 1.2544 -0.2329
C -0.9466 0.4431 -1.4772
H 2.4229 -0.5722 1.1935
C 0.4104 0.0860 1.7209
S 0.9505 -1.8295 -1.8383
H -0.5326 -0.4329 1.8917
H -1.7510 2.2211 -0.5197
H -1.8477 0.2172 -2.0501
H 0.8121 0.3538 2.6971
H -2.1082 0.7252 0.3306
H -0.8715 -1.3923 -0.3093
S 0.0001 1.6818 0.9316
C 1.1306 -0.5996 -0.5176

C1C[C@H]2S[C@@H]2CO1, C5H8OS:

Frequencies (harmonic, cm-1): 221, 264, 302, 371, 406, 518, 528, 684, 779, 812, 895, 918, 935, 1000, 1059, 1076, 1108, 1123, 1172, 1190, 1232, 1247, 1273, 1324, 1346, 1379, 1388, 1423, 1495, 1502, 1516, 3005, 3037, 3059, 3100, 3117, 3126, 3129, 3142
Zero-point energy: 78.9 kcal/mol
Entropy at 298.15 K (vibrations below 60 cm^-1 counted as 60): 326.2 J/(mol K)
Rotational constants (GHz): 4.512, 1.819, 1.401

15
C5H8OS
H 0.9619 0.7244 -1.6329
H 2.1429 -0.4336 -0.9761
C -0.4691 1.1508 0.5511
H -0.0176 -1.5788 -1.7938
C 0.0907 -1.1280 -0.8105
H 0.4408 -1.8967 -0.1130
C -1.4149 0.0048 0.7743
H -0.7311 1.6471 -0.3760
H 1.0368 -0.1801 1.2847
S 0.7644 2.1618 1.4047
C 1.1567 0.0096 -0.8357
H -1.1536 -0.5914 1.6519
H -2.4705 0.2604 0.7959
C 0.9012 0.5856 0.5261
O -1.2385 -0.7358 -0.4508

C1C[C@H]2S[C@H]2N1, C4H7NS:

Frequencies (harmonic, cm-1): 241, 288, 350, 550, 613, 644, 731, 824, 874, 932, 947, 975, 1003, 1049, 1074, 1135, 1196, 1210, 1230, 1302, 1314, 1346, 1406, 1453, 1487, 1518, 3046, 3054, 3113, 3126, 3185, 3212, 3562
Zero-point energy: 68.6 kcal/mol
Entropy at 298.15 K (vibrations below 60 cm^-1 counted as 60): 308.0 J/(mol K)
Rotational constants (GHz): 5.303, 2.872, 2.452

13
C4H7NS
S -1.5862 0.0267 1.4611
H -2.1334 -0.1575 -0.9778
H 1.3671 -1.3022 -0.4689
H 1.4380 -0.8694 1.2481
H 1.8041 1.0615 -0.6657
N -0.2848 0.9137 -0.9170
C -0.5637 -1.0228 0.3771
H -0.8809 -2.0531 0.3066
C 0.9134 -0.6903 0.3128
H 0.8664 1.4134 0.7999
C -1.2513 0.0287 -0.3857
C 0.9232 0.7859 -0.0911
H -0.6118 1.8654 -0.9993

C1C[C@H]2[C@@H]3SCC[C@H]3S[C@@H]2C1, C9H14S2:

Frequencies (harmonic, cm-1): 79, 116, 138, 162, 189, 251, 348, 362, 382, 404, 457, 516, 534, 637, 676, 758, 775, 807, 840, 862, 894, 903, 948, 970, 973, 995, 1000, 1039, 1082, 1103, 1118, 1134, 1166, 1175, 1186, 1198, 1225, 1242, 1267, 1269, 1285, 1292, 1304, 1322, 1327, 1333, 1335, 1363, 1379, 1425, 1493, 1493, 1505, 1508, 1520, 3009, 3021, 3030, 3043, 3050, 3060, 3061, 3071, 3077, 3102, 3113, 3114, 3127, 3135
Zero-point energy: 135.9 kcal/mol
Entropy at 298.15 K (vibrations below 60 cm^-1 counted as 60): 412.5 J/(mol K)
Rotational constants (GHz): 1.483, 0.667, 0.480

25
C9H14S2
C 1.7337 1.2423 0.6584
H 2.4536 0.4486 0.8655
H 0.4950 -0.6211 1.8578
H -0.9108 2.0578 2.0719
H 2.0027 1.7490 2.7763
C -0.1810 0.1348 1.4485
H -1.7005 0.0638 -1.2634
C -0.1171 1.3606 2.3410
C 0.2766 -0.5416 -0.7699
C -0.7015 -1.6921 -2.9225
H -1.3655 -1.2070 -3.6341
H -0.2108 1.1325 3.4005
H -0.1984 1.4573 -0.2353
H -0.2827 -2.5810 -3.3863
H -0.9943 -2.8823 -1.1159
H -2.4885 -2.2332 -1.8016
S -1.7314 -0.7231 1.0006
C 0.4339 0.6468 0.1448
H 1.2304 3.0176 1.8504
C 1.2859 1.9383 1.9794
C -1.4388 -2.0174 -1.6084
C -1.2286 -0.7830 -0.7594
S 0.6613 -0.5029 -2.5360
H 0.7828 -1.4011 -0.3204
H 2.1940 1.9365 -0.0416

C1C[C@H]2[C@H]3CCOC[C@@H]3S[C@H]2C1, C10H16OS:

Frequencies (harmonic, cm-1): 53, 113, 159, 230, 235, 305, 330, 354, 359, 415, 439, 475, 511, 544, 637, 668, 725, 787, 837, 868, 871, 894, 918, 932, 936, 964, 989, 1010, 1024, 1037, 1070, 1100, 1118, 1134, 1143, 1164, 1177, 1194, 1199, 1222, 1236, 1258, 1278, 1296, 1303, 1310, 1324, 1327, 1334, 1343, 1349, 1374, 1382, 1395, 1399, 1415, 1485, 1494, 1497, 1502, 1511, 1513, 2982, 2993, 3000, 3030, 3035, 3039, 3042, 3048, 3050, 3087, 3088, 3100, 3104, 3112, 3114, 3116
Zero-point energy: 156.4 kcal/mol
Entropy at 298.15 K (vibrations below 60 cm^-1 counted as 60): 412.6 J/(mol K)
Rotational constants (GHz): 1.501, 0.655, 0.508

28
C10H16OS
S -1.3796 1.6532 -0.8792
C -0.1726 1.9112 0.4737
H 2.0715 -1.6778 -0.6776
H -1.5050 -0.6462 -0.1769
H -0.9642 3.0008 2.2095
C 0.5219 -0.1582 -0.7376
H 1.8299 1.0495 0.4792
H 0.9774 0.3529 -1.5943
O -0.8764 -2.1251 -2.2538
C -0.8023 1.9769 1.8771
C -0.9812 -0.1082 -0.9713
C 0.9842 -1.6071 -0.7568
H 0.7510 -3.2947 -2.1070
H 1.4064 -0.5466 2.2067
H -1.7728 1.4787 1.8572
C 0.7999 0.6871 0.4989
H 0.5496 -2.1614 0.0775
H -0.2920 0.8687 3.7013
C 0.1579 1.1826 2.7608
H -0.2991 -0.6752 1.7823
H -2.3837 -0.8063 -2.4809
C -1.3133 -0.7758 -2.2914
C 0.5264 -2.2312 -2.0706
H 1.0429 1.7791 2.9946
H -0.8218 -0.2364 -3.1108
H 1.0405 -1.7389 -2.9065
C 0.5439 0.0175 1.8543
H 0.3606 2.8308 0.2413